Calculated geometry (isolated molecules, Å, at the energy minimum):

43
C18H19N3O3
N -1.7500 -1.2251 -3.6528
N -1.3670 1.5943 0.8385
C 1.2257 -0.2429 1.3014
C 1.8548 -1.2034 2.1026
H 2.3758 3.0170 1.1935
O -0.6784 -0.9899 -1.4773
H 3.8079 -0.2815 0.2785
H 1.7826 0.2986 -1.3295
C -0.8650 -1.6063 -2.6821
H -2.1653 -2.0488 -5.5793
H 2.4618 1.9152 -1.1258
H -2.3780 -0.4451 -3.5698
C -0.2019 -2.7017 -3.1518
H 3.9099 0.5576 1.8354
C -3.3967 -1.8261 1.0495
H 4.0877 1.4599 0.3430
C -1.5870 -2.1109 -4.6746
H 2.0734 2.0154 2.6190
H 0.5650 -3.2721 -2.6609
H 0.7333 2.4633 1.5643
H 0.7504 1.6636 -0.8759
C 3.5506 0.6351 0.8103
C -0.8363 -1.5200 1.6106
O -2.1489 2.4218 0.0800
C -0.1524 -0.4132 1.0752
H 1.7112 -3.0003 3.2569
C -0.9944 0.5095 0.2604
H -4.4254 -1.9477 0.8164
H -1.5522 4.0941 1.1530
C -2.4620 3.5715 0.8639
H 2.9095 -1.1172 2.3070
C 1.7841 2.1856 1.5813
H -0.7204 -3.2960 2.8046
C -1.4198 0.0809 -1.1112
C -0.1739 -2.4563 2.4015
C 2.0474 0.9285 0.7418
C -2.2281 -1.6906 1.3218
H -3.0689 4.1996 0.2199
H -3.0232 3.2833 1.7500
O -2.2718 0.5835 -1.7935
C 1.7284 1.2100 -0.7337
N -0.6685 -3.0075 -4.4098
C 1.1761 -2.2860 2.6474

Structure: C#Cc1cccc(C(C)(C)C)c1/C(=N/OC)C(=O)Oc1cnc[nH]1

43
C18H19N3O3
H -3.2382 -3.3274 4.4067
C -0.0076 -0.9824 -0.6912
H 0.0750 4.0981 -0.9963
C -0.8625 -1.6381 0.3437
H -2.6831 2.0210 -0.0222
O -1.7526 -2.4185 0.1337
C 0.7261 1.4396 -0.2862
H -0.1761 -0.4840 4.3101
H 1.2198 -1.1046 -4.7046
C -2.4652 -2.6608 4.0680
C -0.6594 3.5589 -0.3985
H -2.0119 0.4190 -0.1931
H -2.5149 -3.0195 1.9482
C 2.4962 -1.8538 0.0214
C -1.7792 1.4308 0.1315
C 3.2779 0.4216 0.4259
H 1.6278 3.3384 0.1481
H -0.4740 -1.5433 -4.3506
C 0.5579 -1.6174 -4.0143
H 0.8453 -2.6621 -3.9192
H 4.2409 0.0157 0.6986
C -0.8962 -1.2063 3.9719
O -0.4791 -1.2141 1.5654
C -0.8887 1.8567 -2.1709
C 3.0319 1.7811 0.4551
H -0.0885 2.3033 -2.7615
C 0.9885 0.0570 -0.3161
H 3.8109 2.4681 0.7536
N -1.7487 -1.8676 4.8263
H -1.6440 3.9403 -0.6674
H -0.9592 0.8062 -2.4384
C 2.6936 -3.0448 0.0120
C -1.1279 -1.6265 2.6955
C 1.7797 2.2724 0.1058
H -1.5575 1.4165 1.1987
O 0.7211 -0.9456 -2.7663
H -1.8282 2.3412 -2.4421
H 2.8672 -4.0923 -0.0013
N -0.1275 -1.5131 -1.8542
C 2.2546 -0.4430 0.0395
N -2.1272 -2.5580 2.7526
H -0.4886 3.7846 0.6545
C -0.6285 2.0527 -0.6722

Structure: C#Cc1cccc(C(C)(C)C)c1/C(=N\OC)C(=O)Oc1cnc[nH]1

27
C13H12O2
O -1.6934 -2.8507 -2.7258
C -1.3590 -1.3930 -0.7829
C 0.7948 2.6385 2.4665
H -3.1964 -2.1652 -1.5789
H 0.3216 4.5736 3.5514
C 1.7095 -0.9701 0.4850
C 0.6813 -0.1723 -0.0050
C 0.3667 1.0279 0.6519
H -1.0464 -2.2823 -0.2313
C -2.2411 -1.8007 -1.9528
C -0.6967 1.8544 0.1733
C 2.4304 -0.5863 1.6106
C 1.0990 1.4171 1.7911
C -1.6008 2.5400 -0.2393
H -1.9321 -0.7597 -0.1029
O 0.6403 -1.4592 -2.0682
H -2.3920 3.1535 -0.5931
C 0.5472 3.6679 3.0457
H 3.2257 -1.2164 1.9821
H 2.6842 0.9104 3.1342
H 1.3726 -0.9496 -2.4223
H -0.4446 0.2740 -1.7601
H 1.9388 -1.8952 -0.0243
H -0.7720 -2.6231 -2.8827
C 2.1301 0.6009 2.2605
H -2.4448 -0.9220 -2.5771
C -0.1230 -0.6123 -1.2058

Structure: C#Cc1cccc([C@@H](O)CCO)c1C#C

35
C15H15FN2OS
C 2.8888 -0.1776 -0.2851
C 2.0545 1.3599 -1.9114
C -0.3721 -1.1491 0.4712
N 0.1745 0.8462 1.8019
H 2.5964 2.9945 -3.1757
H 0.5180 -2.9828 1.1353
C -4.4343 -0.2787 -2.0996
C -2.4270 -1.3746 -0.7838
C 1.6085 0.2060 -0.0690
C -1.4353 -0.5714 -0.2178
H 1.9715 1.2135 2.8881
H 0.0432 -0.2292 3.6344
O 0.5812 2.9862 -2.8568
H -1.4052 -0.2749 2.6070
H -1.2354 -4.4133 0.1371
C 1.7765 2.2828 -3.0643
S 3.5733 0.5583 -1.6884
C 0.7253 -0.2763 1.0465
H -0.9974 1.2022 3.4853
F 3.6118 -1.0110 0.4546
C 1.2268 1.7364 2.2673
C -3.5160 -0.7779 -1.4957
H -1.4899 0.5037 -0.3067
H 0.1157 2.5353 -2.1416
C -0.3052 -2.5331 0.5950
C -1.2918 -3.3391 0.0330
H 0.7782 2.5267 2.8654
C -0.5845 0.3545 2.9425
N 1.1497 1.0923 -1.0241
H -3.1211 -3.3827 -1.0954
H -5.2405 0.1625 -2.6310
H 1.7215 1.6910 -3.9838
H 1.7370 2.1952 1.4237
C -2.3500 -2.7670 -0.6557
H 1.3534 -0.9087 1.6974

Structure: C#Cc1cccc([C@@H](c2nc(CO)sc2F)N(C)C)c1